Enthalpies of homolysis, computed (isolated molecules, 298.15 K, ±1.9 kJ/mol)

C1CCCC2NC2CC1

bond: radicals formed, enthalpy of homolysis (kJ/mol)
C-H: C1CCCC2N[C]2CC1 + [H], 432
C-H: [CH]1CCCCCC2NC12 + [H], 412
C-H: [CH]1CCCCC2NC2C1 + [H], 411
C-H: [CH]1CCCC2NC2CC1 + [H], 406
N-H: C1CCCC2[N]C2CC1 + [H], 397

C1CCCNCCC1

C-H: [CH]1CCCNCCC1 + [H], 399
C-H: [CH]1CCCCNCC1 + [H], 399
C-H: [CH]1CCCCCNC1 + [H], 390
N-H: C1CCC[N]CCC1 + [H], 379
C-H: [CH]1CCCCCCN1 + [H], 373

C1CCCOCC1

C-H: [CH]1CCCOCC1 + [H], 406
C-H: [CH]1CCCCOC1 + [H], 404
C-H: [CH]1CCCCCO1 + [H], 391